**Computed conformers (isolated molecules, atoms numbered as in the SMILES, hydrogens last, from a machine-learned potential, ±0.4 kJ/mol)**

**CS/C=C\c1cccc(-c2ccc(Cl)cc2)c1**

conformer: shape | energy above the lowest (kJ/mol)
- 1: C1-S2-C3-C4 -168°; C3-C4-C5-C6 158°; C8-C9-C10-C11 37° | 0.00
- 2: C1-S2-C3-C4 -168°; C3-C4-C5-C6 163°; C8-C9-C10-C11 -38° | 1.62
- 3: C1-S2-C3-C4 168°; C3-C4-C5-C6 18°; C8-C9-C10-C11 140° | 2.51
- 4: C1-S2-C3-C4 164°; C3-C4-C5-C6 23°; C8-C9-C10-C11 39° | 2.54

**C1=C(c2ccco2)[C@@H]1[C@H]1CO1**

- 1: C1-C2-C3-C4 -173°; C2-C8-C9-C10 -4° | 0.00
- 2: C1-C2-C3-C4 2°; C2-C8-C9-C10 125° | 4.76